## Electron affinities of radicals (calculated, gas phase, 298.15 K, ±0.03 eV)

| radical | anion | electron affinity (eV) |
| --- | --- | --- |
| [CH2]S(=O)(=O)CC(=O)c1cccc(Cl)c1 | [CH2-]S(=O)(=O)CC(=O)c1cccc(Cl)c1 | 2.699 |
| FC(F)CO[SiH2][S] | FC(F)CO[SiH2][S-] | 3.447 |
| CS(=O)(=O)[CH]C(=O)c1cccc(Cl)c1 | CS(=O)(=O)[CH-]C(=O)c1cccc(Cl)c1 | 3.485 |